Computed reaction enthalpies from bond strengths (isolated molecules, 298.15 K, bond dissociation enthalpies in kcal/mol, machine-learned potential, ±0.5 kcal/mol):

C#Cc1ncnn1C#N + C (methane) -> Cc1ncnn1C#N + C#C (acetylene)
Broken: C-C in C#Cc1ncnn1C#N 144.4, C-H in C (methane) 104.7
Formed: C-C in Cc1ncnn1C#N 115.8, C-H in C#C (acetylene) 133.2
ΔH = 249.1 - 249.0 = 0.1 kcal/mol